Electron affinities of radicals (calculated, gas phase, 298.15 K, ±0.6 kcal/mol)

{"radical": "[O]Cc1ncc(Br)nn1", "anion": "[O-]Cc1ncc(Br)nn1", "electron_affinity_kcal_per_mol": 58.6}
{"radical": "CSCC(C)[CH]C(=O)O", "anion": "CSCC(C)[CH-]C(=O)O", "electron_affinity_kcal_per_mol": 46.3}
{"radical": "C=C[C](C=O)c1ccc(OC)cc1", "anion": "C=C[C-](C=O)c1ccc(OC)cc1", "electron_affinity_kcal_per_mol": 46.6}
{"radical": "[C]#CCCOC(C)=O", "anion": "[C-]#CCCOC(C)=O", "electron_affinity_kcal_per_mol": 71.3}
{"radical": "C#CCCOC([CH2])=O", "anion": "C#CCCOC([CH2-])=O", "electron_affinity_kcal_per_mol": 44.6}
{"radical": "[CH2]C(=O)c1ccc(C(N)=O)c([N+](=O)[O-])c1", "anion": "[CH2-]C(=O)c1ccc(C(N)=O)c([N+](=O)[O-])c1", "electron_affinity_kcal_per_mol": 61.3}
{"radical": "CC(=O)c1ccc(C([NH])=O)c([N+](=O)[O-])c1", "anion": "CC(=O)c1ccc(C([NH-])=O)c([N+](=O)[O-])c1", "electron_affinity_kcal_per_mol": 84.1}
{"radical": "COC(=O)[N]C(=O)NCc1ccccc1", "anion": "COC(=O)[N-]C(=O)NCc1ccccc1", "electron_affinity_kcal_per_mol": 85.0}
{"radical": "COC(=O)NC(=O)[N]Cc1ccccc1", "anion": "COC(=O)NC(=O)[N-]Cc1ccccc1", "electron_affinity_kcal_per_mol": 72.4}